Tautomeric equilibria, calculated (isolated molecules, 298.15 K, from a machine-learned potential, ±0.016 eV):

tautomer A,tautomer B,ΔH (A to B) (eV),ΔG (A to B) (eV),B at equilibrium (%)
CCC(=O)SC,CC=C(O)SC,0.832,0.829,<1
COC(=O)CC(C)N,COC(O)=CC(C)N,0.978,1.016,<1
COc1cc(S)on1,COc1cc(=S)o[nH]1,0.407,0.456,<1
COc1cc(S)on1,COC1=NOC(=S)C1,0.168,0.212,<1
CC(=O)CSCC=O,C=C(O)CSC=CO,0.665,0.687,<1
CC(=O)CSCC=O,C=C(O)CSCC=O,0.434,0.494,<1
CC(=O)CSCC=O,CC(O)=CSCC=O,0.218,0.242,<1
CC(=O)CSCC=O,CC(=O)CSC=CO,0.147,0.154,<1
OCc1c[nH]c(F)n1,OCc1cnc(F)[nH]1,0.016,0.019,32
CCCCCCC(=O)O,CCCCCC=C(O)O,1.128,1.077,<1